# Acidities, computed (gas phase, 298.15 K, ±2 kJ/mol)

## CNC12CCCC1CC2

| ion formed | atom | deprotonation enthalpy (kJ/mol) |
| --- | --- | --- |
| C[N-]C12CCCC1CC2 | N | 1625.0 |

## CNC12CCCCC13CNC3COCC2

| ion formed | atom | deprotonation enthalpy (kJ/mol) |
| --- | --- | --- |
| C[N-]C12CCCCC13CNC3COCC2 | N | 1592.2 |
| CNC12CCCCC13C[N-]C3COCC2 | N | 1627.3 |